Isomers, computed (gas phase, 298.15 K)

C8H10BrN (±0.009 eV)

isomer: relative enthalpy (eV)
C#CC[C@H](C=C)N/C=C/Br: 0.137
C#CC[C@H](C=C)N/C=C\Br: 0.000

C13H17NO3 (±0.03 eV)

COc1ccc(/C(O)=C/C(=O)CN(C)C)cc1: 1.708
COc1ccc(COC(=O)/C=C/N(C)C)cc1: 1.718
COCCC(OC)(OC)c1ccc(C#N)cc1: 2.329
COc1ccc([C@H](O)/C=C\C(=O)N(C)C)cc1: 1.782
COC(CCO)(Cc1ccc(C#N)cc1)OC: 1.848
CC(=O)NCC(=O)C[C@H](O)Cc1ccccc1: 0.295
COc1ccc(/C=C/N(C)CCC(=O)O)cc1: 1.435
COc1ccc(CC(=O)C(=O)CN(C)C)cc1: 2.092
CC(=O)C[C@H](O)CC(=O)Cc1ccc(N)cc1: 0.576
COc1ccc(/C=C/C(=O)OCN(C)C)cc1: 1.773
CC(=O)N[C@H](O)CC(=O)Cc1ccc(C)cc1: 0.000
CC(C)(C)/C=C/[C@H](O)c1ccc([N+](=O)[O-])cc1: 3.824

C8H11N5O3S (±0.012 eV)

N[C@H](OC(=O)[C@H]1CO[C@H]2NC[C@@H]21)c1nnsn1: 1.505
N[C@H](OC(=O)[C@H]1CO[C@H]2NC[C@H]21)c1nnsn1: 0.000
N[C@H](OC(=O)[C@H]1CO[C@@H]2NC[C@@H]21)c1nnsn1: 0.042